Deprotonation enthalpies of C=C(C)C(=Cc1ccc(N)cc1)C1CC1 (computed, gas phase, 298.15 K, machine-learned potential, ±3 kJ/mol):

{"ion_formed": "C=C(C)C(=Cc1ccc([NH-])cc1)C1CC1", "atom": "N", "deprotonation_enthalpy_kj_per_mol": 1492.0}